# Isomers of C10H13NO (calculated, isolated molecules, 298.15 K, from a machine-learned potential, ±2 kJ/mol)

| isomer | ΔH relative to the lowest isomer listed (kJ/mol) |
| --- | --- |
| CCNC(=O)c1cccc(C)c1 | 0 |
| OC/N=C/CCc1ccccc1 | 123 |
| C=CCC(=C)CO/C=C\CC#N | 296 |
| Nc1ccc([C@@H]2CC[C@H]2O)cc1 | 122 |